Electron affinities of radicals (calculated, gas phase, 298.15 K, ±0.02 eV)

| radical | anion | electron affinity (eV) |
| --- | --- | --- |
| [NH]CC(N)C(=O)OC[N+](=O)[O-] | [NH-]CC(N)C(=O)OC[N+](=O)[O-] | 1.775 |
| NC[C](N)C(=O)OC[N+](=O)[O-] | NC[C-](N)C(=O)OC[N+](=O)[O-] | 1.678 |
| [NH]C(CN)C(=O)OC[N+](=O)[O-] | [NH-]C(CN)C(=O)OC[N+](=O)[O-] | 1.793 |
| [NH]CC(N)C(=O)OCc1ccccc1 | [NH-]CC(N)C(=O)OCc1ccccc1 | 1.293 |
| NC[C](N)C(=O)OCc1ccccc1 | NC[C-](N)C(=O)OCc1ccccc1 | 1.259 |
| [NH]C(CN)C(=O)OCc1ccccc1 | [NH-]C(CN)C(=O)OCc1ccccc1 | 1.655 |